**Electron affinities of radicals, computed (gas phase, 298.15 K, ±0.6 kcal/mol)**

{"radical": "[CH2]C(=O)Oc1cccc(S(C)(=O)=O)n1", "anion": "[CH2-]C(=O)Oc1cccc(S(C)(=O)=O)n1", "electron_affinity_kcal_per_mol": 62.7}
{"radical": "[CH2]S(=O)(=O)c1cccc(OC(C)=O)n1", "anion": "[CH2-]S(=O)(=O)c1cccc(OC(C)=O)n1", "electron_affinity_kcal_per_mol": 60.2}
{"radical": "[CH2]C(=O)c1cccc(C(C)C)n1", "anion": "[CH2-]C(=O)c1cccc(C(C)C)n1", "electron_affinity_kcal_per_mol": 46.8}